## Bond strengths (calculated, isolated molecules, 298.15 K, some bonds left out, ±0.02 eV)

### CC(=O)ON1CCC(C(N)=O)CC1

{"bond": "N-H", "radicals_formed": "CC(=O)ON1CCC(C([NH])=O)CC1 + [H]", "bond_dissociation_enthalpy_ev": 4.870}
{"bond": "C-H", "radicals_formed": "CC(=O)ON1C[CH]C(C(N)=O)CC1 + [H]", "bond_dissociation_enthalpy_ev": 4.344}
{"bond": "C-H", "radicals_formed": "[CH2]C(=O)ON1CCC(C(N)=O)CC1 + [H]", "bond_dissociation_enthalpy_ev": 4.270}
{"bond": "C-N", "radicals_formed": "CC(=O)ON1CCC([C]=O)CC1 + [NH2]", "bond_dissociation_enthalpy_ev": 4.262}
{"bond": "C-H", "radicals_formed": "CC(=O)ON1[CH]CC(C(N)=O)CC1 + [H]", "bond_dissociation_enthalpy_ev": 4.158}
{"bond": "C-H", "radicals_formed": "CC(=O)ON1CC[C](C(N)=O)CC1 + [H]", "bond_dissociation_enthalpy_ev": 4.001}
{"bond": "C-C", "radicals_formed": "[CH3] + NC(=O)C1CCN(O[C]=O)CC1", "bond_dissociation_enthalpy_ev": 3.979}
{"bond": "C-C", "radicals_formed": "CC(=O)ON1CC[CH]CC1 + N[C]=O", "bond_dissociation_enthalpy_ev": 3.727}
{"bond": "C-O", "radicals_formed": "C[C]=O + NC(=O)C1CCN([O])CC1", "bond_dissociation_enthalpy_ev": 2.884}
{"bond": "N-O", "radicals_formed": "CC([O])=O + NC(=O)C1CC[N]CC1", "bond_dissociation_enthalpy_ev": 2.388}

### COCCC(=N)OCC1CC1

{"bond": "C-H", "radicals_formed": "COCCC(=N)OCC1[CH]C1 + [H]", "bond_dissociation_enthalpy_ev": 4.728}
{"bond": "C-H", "radicals_formed": "COCCC(=N)OC[C]1CC1 + [H]", "bond_dissociation_enthalpy_ev": 4.661}
{"bond": "N-H", "radicals_formed": "COCCC(=[N])OCC1CC1 + [H]", "bond_dissociation_enthalpy_ev": 4.289}
{"bond": "C-C", "radicals_formed": "[CH2]OC(=N)CCOC + [CH]1CC1", "bond_dissociation_enthalpy_ev": 4.262}
{"bond": "C-O", "radicals_formed": "COCC[C]=N + [O]CC1CC1", "bond_dissociation_enthalpy_ev": 4.240}
{"bond": "C-H", "radicals_formed": "COCCC(=N)O[CH]C1CC1 + [H]", "bond_dissociation_enthalpy_ev": 4.194}
{"bond": "C-H", "radicals_formed": "[CH2]OCCC(=N)OCC1CC1 + [H]", "bond_dissociation_enthalpy_ev": 4.190}
{"bond": "C-H", "radicals_formed": "CO[CH]CC(=N)OCC1CC1 + [H]", "bond_dissociation_enthalpy_ev": 4.122}
{"bond": "C-H", "radicals_formed": "COC[CH]C(=N)OCC1CC1 + [H]", "bond_dissociation_enthalpy_ev": 4.117}
{"bond": "C-C", "radicals_formed": "[CH2]COC + N=[C]OCC1CC1", "bond_dissociation_enthalpy_ev": 4.111}
{"bond": "C-O", "radicals_formed": "C[O] + [CH2]CC(=N)OCC1CC1", "bond_dissociation_enthalpy_ev": 3.727}
{"bond": "C-O", "radicals_formed": "[CH3] + N=C(CC[O])OCC1CC1", "bond_dissociation_enthalpy_ev": 3.659}
{"bond": "C-C", "radicals_formed": "[CH2]OC + [CH2]C(=N)OCC1CC1", "bond_dissociation_enthalpy_ev": 3.519}
{"bond": "C-O", "radicals_formed": "COCCC(=N)[O] + [CH2]C1CC1", "bond_dissociation_enthalpy_ev": 3.412}

### NC(=O)C(N)C(=O)NCCl

{"bond": "N-H", "radicals_formed": "[NH]C(=O)C(N)C(=O)NCCl + [H]", "bond_dissociation_enthalpy_ev": 4.970}
{"bond": "N-H", "radicals_formed": "NC(=O)C(N)C(=O)[N]CCl + [H]", "bond_dissociation_enthalpy_ev": 4.897}
{"bond": "C-N", "radicals_formed": "[NH2] + NC([C]=O)C(=O)NCCl", "bond_dissociation_enthalpy_ev": 4.606}
{"bond": "C-N", "radicals_formed": "NC(=O)C(N)[C]=O + [NH]CCl", "bond_dissociation_enthalpy_ev": 4.496}
{"bond": "N-H", "radicals_formed": "[NH]C(C(N)=O)C(=O)NCCl + [H]", "bond_dissociation_enthalpy_ev": 4.403}
{"bond": "C-N", "radicals_formed": "[NH]C(=O)C(N)C(N)=O + [CH2]Cl", "bond_dissociation_enthalpy_ev": 4.196}
{"bond": "C-H", "radicals_formed": "NC(=O)C(N)C(=O)N[CH]Cl + [H]", "bond_dissociation_enthalpy_ev": 4.088}
{"bond": "C-N", "radicals_formed": "NC(=O)[CH]C(=O)NCCl + [NH2]", "bond_dissociation_enthalpy_ev": 3.635}
{"bond": "C-H", "radicals_formed": "N[C](C(N)=O)C(=O)NCCl + [H]", "bond_dissociation_enthalpy_ev": 3.424}
{"bond": "C-C", "radicals_formed": "N[CH]C(N)=O + O=[C]NCCl", "bond_dissociation_enthalpy_ev": 3.348}
{"bond": "C-Cl", "radicals_formed": "[CH2]NC(=O)C(N)C(N)=O + [Cl]", "bond_dissociation_enthalpy_ev": 3.344}
{"bond": "C-C", "radicals_formed": "N[C]=O + N[CH]C(=O)NCCl", "bond_dissociation_enthalpy_ev": 3.276}

### C=Cc1cccc(NC(=O)CC(C)(C)C)c1

{"bond": "C-C", "radicals_formed": "[CH]=C + CC(C)(C)CC(=O)Nc1c[c]ccc1", "bond_dissociation_enthalpy_ev": 5.032}
{"bond": "C-H", "radicals_formed": "C=Cc1cc[c]c(NC(=O)CC(C)(C)C)c1 + [H]", "bond_dissociation_enthalpy_ev": 4.912}
{"bond": "C-H", "radicals_formed": "C=Cc1[c]ccc(NC(=O)CC(C)(C)C)c1 + [H]", "bond_dissociation_enthalpy_ev": 4.906}
{"bond": "C-H", "radicals_formed": "C=Cc1c[c]cc(NC(=O)CC(C)(C)C)c1 + [H]", "bond_dissociation_enthalpy_ev": 4.893}
{"bond": "C-H", "radicals_formed": "C=Cc1[c]c(NC(=O)CC(C)(C)C)ccc1 + [H]", "bond_dissociation_enthalpy_ev": 4.872}
{"bond": "C-H", "radicals_formed": "[CH]=Cc1cccc(NC(=O)CC(C)(C)C)c1 + [H]", "bond_dissociation_enthalpy_ev": 4.819}
{"bond": "C-N", "radicals_formed": "C=Cc1c[c]ccc1 + CC(C)(C)CC([NH])=O", "bond_dissociation_enthalpy_ev": 4.789}
{"bond": "C-H", "radicals_formed": "C=[C]c1cccc(NC(=O)CC(C)(C)C)c1 + [H]", "bond_dissociation_enthalpy_ev": 4.506}
{"bond": "C-H", "radicals_formed": "[CH2]C(C)(C)CC(=O)Nc1cccc(C=C)c1 + [H]", "bond_dissociation_enthalpy_ev": 4.448}
{"bond": "N-H", "radicals_formed": "C=Cc1cccc([N]C(=O)CC(C)(C)C)c1 + [H]", "bond_dissociation_enthalpy_ev": 4.214}
{"bond": "C-H", "radicals_formed": "C=Cc1cccc(NC(=O)[CH]C(C)(C)C)c1 + [H]", "bond_dissociation_enthalpy_ev": 4.098}
{"bond": "C-C", "radicals_formed": "C=Cc1cccc(N[C]=O)c1 + [CH2]C(C)(C)C", "bond_dissociation_enthalpy_ev": 3.806}
{"bond": "C-C", "radicals_formed": "C=Cc1cccc(NC(=O)C[C](C)C)c1 + [CH3]", "bond_dissociation_enthalpy_ev": 3.759}
{"bond": "C-C", "radicals_formed": "[CH2]C(=O)Nc1cccc(C=C)c1 + C[C](C)C", "bond_dissociation_enthalpy_ev": 3.606}
{"bond": "C-N", "radicals_formed": "C=Cc1cccc([NH])c1 + CC(C)(C)C[C]=O", "bond_dissociation_enthalpy_ev": 3.604}

### CC(=O)OC(Br)CCOc1ccccc1

{"bond": "C-H", "radicals_formed": "CC(=O)OC(Br)CCOc1cc[c]cc1 + [H]", "bond_dissociation_enthalpy_ev": 4.932}
{"bond": "C-H", "radicals_formed": "CC(=O)OC(Br)CCOc1[c]cccc1 + [H]", "bond_dissociation_enthalpy_ev": 4.880}
{"bond": "C-H", "radicals_formed": "CC(=O)OC(Br)CCOc1c[c]ccc1 + [H]", "bond_dissociation_enthalpy_ev": 4.879}
{"bond": "C-O", "radicals_formed": "CC(=O)OC(Br)CC[O] + [c]1ccccc1", "bond_dissociation_enthalpy_ev": 4.440}
{"bond": "C-H", "radicals_formed": "CC(=O)O[C](Br)CCOc1ccccc1 + [H]", "bond_dissociation_enthalpy_ev": 4.376}
{"bond": "C-H", "radicals_formed": "CC(=O)OC(Br)[CH]COc1ccccc1 + [H]", "bond_dissociation_enthalpy_ev": 4.295}
{"bond": "C-H", "radicals_formed": "[CH2]C(=O)OC(Br)CCOc1ccccc1 + [H]", "bond_dissociation_enthalpy_ev": 4.273}
{"bond": "C-H", "radicals_formed": "CC(=O)OC(Br)C[CH]Oc1ccccc1 + [H]", "bond_dissociation_enthalpy_ev": 4.193}
{"bond": "C-O", "radicals_formed": "C[C]=O + [O]C(Br)CCOc1ccccc1", "bond_dissociation_enthalpy_ev": 4.182}
{"bond": "C-C", "radicals_formed": "[CH3] + O=[C]OC(Br)CCOc1ccccc1", "bond_dissociation_enthalpy_ev": 4.157}
{"bond": "C-C", "radicals_formed": "CC(=O)O[CH]Br + [CH2]COc1ccccc1", "bond_dissociation_enthalpy_ev": 4.045}
{"bond": "C-O", "radicals_formed": "CC([O])=O + Br[CH]CCOc1ccccc1", "bond_dissociation_enthalpy_ev": 3.823}
{"bond": "C-C", "radicals_formed": "[CH2]C(Br)OC(C)=O + [CH2]Oc1ccccc1", "bond_dissociation_enthalpy_ev": 3.795}
{"bond": "C-Br", "radicals_formed": "CC(=O)O[CH]CCOc1ccccc1 + [Br]", "bond_dissociation_enthalpy_ev": 3.019}
{"bond": "C-O", "radicals_formed": "[CH2]CC(Br)OC(C)=O + [O]c1ccccc1", "bond_dissociation_enthalpy_ev": 2.947}

### C=NCC#N

{"bond": "C-C", "radicals_formed": "[CH2]N=C + [C]#N", "bond_dissociation_enthalpy_ev": 4.532}
{"bond": "C-H", "radicals_formed": "[CH]=NCC#N + [H]", "bond_dissociation_enthalpy_ev": 4.263}
{"bond": "C-H", "radicals_formed": "C=N[CH]C#N + [H]", "bond_dissociation_enthalpy_ev": 3.577}
{"bond": "C-N", "radicals_formed": "C=[N] + [CH2]C#N", "bond_dissociation_enthalpy_ev": 2.721}

### COC(=O)N1CCN(Cl)CC1

{"bond": "C-H", "radicals_formed": "[CH2]OC(=O)N1CCN(Cl)CC1 + [H]", "bond_dissociation_enthalpy_ev": 4.308}
{"bond": "C-O", "radicals_formed": "C[O] + O=[C]N1CCN(Cl)CC1", "bond_dissociation_enthalpy_ev": 4.268}
{"bond": "C-N", "radicals_formed": "CO[C]=O + ClN1CC[N]CC1", "bond_dissociation_enthalpy_ev": 4.224}
{"bond": "C-H", "radicals_formed": "COC(=O)N1[CH]CN(Cl)CC1 + [H]", "bond_dissociation_enthalpy_ev": 4.091}
{"bond": "C-O", "radicals_formed": "[CH3] + [O]C(=O)N1CCN(Cl)CC1", "bond_dissociation_enthalpy_ev": 3.726}
{"bond": "Cl-N", "radicals_formed": "COC(=O)N1CC[N]CC1 + [Cl]", "bond_dissociation_enthalpy_ev": 2.548}

### CP(C)C1=CC(S(C)(=O)=O)C1

{"bond": "C-H", "radicals_formed": "CP(C)C1=[C]C(S(C)(=O)=O)C1 + [H]", "bond_dissociation_enthalpy_ev": 4.883}
{"bond": "C-H", "radicals_formed": "[CH2]S(=O)(=O)C1C=C(P(C)C)C1 + [H]", "bond_dissociation_enthalpy_ev": 4.534}
{"bond": "C-H", "radicals_formed": "[CH2]P(C)C1=CC(S(C)(=O)=O)C1 + [H]", "bond_dissociation_enthalpy_ev": 4.278}
{"bond": "C-H", "radicals_formed": "CP(C)C1=CC(S(C)(=O)=O)[CH]1 + [H]", "bond_dissociation_enthalpy_ev": 3.999}
{"bond": "C-H", "radicals_formed": "CP(C)C1=C[C](S(C)(=O)=O)C1 + [H]", "bond_dissociation_enthalpy_ev": 3.926}
{"bond": "C-P", "radicals_formed": "C[P]C + CS(=O)(=O)C1C=[C]C1", "bond_dissociation_enthalpy_ev": 3.861}
{"bond": "C-S", "radicals_formed": "CP(C)C1=CC([S](=O)=O)C1 + [CH3]", "bond_dissociation_enthalpy_ev": 3.086}
{"bond": "C-P", "radicals_formed": "[CH3] + C[P]C1=CC(S(C)(=O)=O)C1", "bond_dissociation_enthalpy_ev": 3.056}
{"bond": "C-S", "radicals_formed": "CP(C)C1=C[CH]C1 + C[S](=O)=O", "bond_dissociation_enthalpy_ev": 2.719}